Geometry (calculated, gas phase, Å, at the energy minimum)

24
C7H12O4S
C -0.2669 2.8874 -0.9681
C 0.0989 -1.4581 1.2833
O 1.7896 1.0296 -2.4563
C 0.0057 -1.1270 -0.2025
C 0.4095 0.2970 -0.5870
H -0.0186 -2.5401 1.3994
C -0.9236 -0.7696 2.1736
H -1.3043 1.0138 1.5525
H -0.8223 -1.1589 3.1867
H -0.0208 3.0317 0.0826
H -1.9345 -1.0008 1.8273
H 0.9019 0.8362 0.2217
C 1.3307 0.1477 -1.7871
H 1.8161 -2.3286 -0.3896
O -0.7304 0.6298 2.2341
H 0.6190 2.9145 -1.5989
C 0.9922 -1.9819 -1.0135
O -2.0663 1.1857 -0.0709
S -1.0331 1.2814 -1.1418
H -1.0000 3.6218 -1.2914
H -1.0123 -1.3191 -0.5507
H 1.1017 -1.2058 1.6391
H 0.5234 -2.8344 -1.4959
O 1.5444 -1.1522 -2.0466
SMILES: C[S@](=O)[C@@H]1C(=O)OC[C@H]1CCO